## Reaction thermochemistry, computed (isolated molecules, 298.15 K, machine-learned potential, ±0.5 kcal/mol)

{"reaction": "C=CCC=[N+](C)[O-] + methane, C → propene, C=CC + CC=[N+](C)[O-]", "type": "exchange of groups with methane", "delta_h_kcal_per_mol": 1.6, "delta_g_kcal_per_mol": -0.5}